Reaction enthalpies from bond strengths (calculated, gas phase, 298.15 K, bond dissociation enthalpies in kJ/mol, ±3 kJ/mol)

COc1ccc(-c2cccnc2C2CCC2)cc1 + hydrogen bromide (Br) -> bromocyclobutane (BrC1CCC1) + 3-(4-methoxyphenyl)pyridine (COc1ccc(-c2cccnc2)cc1)
Broken: C-C in COc1ccc(-c2cccnc2C2CCC2)cc1 414, Br-H in hydrogen bromide (Br) 365
Formed: C-Br in bromocyclobutane (BrC1CCC1) 306, C-H in 3-(4-methoxyphenyl)pyridine (COc1ccc(-c2cccnc2)cc1) 445
ΔH = 779 - 751 = 28 kJ/mol

3-methoxypyridine (COc1cccnc1) + bromine (BrBr) -> COc1cccnc1Br + hydrogen bromide (Br)
Broken: C-H in 3-methoxypyridine (COc1cccnc1) 441, Br-Br in bromine (BrBr) 192
Formed: C-Br in COc1cccnc1Br 313, H-Br in hydrogen bromide (Br) 365
ΔH = 633 - 678 = -45 kJ/mol

COc1cccnc1Cc1ccccc1 + methane (C) -> COc1cccnc1C + toluene (Cc1ccccc1)
Broken: C-C in COc1cccnc1Cc1ccccc1 360, C-H in methane (C) 438
Formed: C-C in COc1cccnc1C 412, C-H in toluene (Cc1ccccc1) 375
ΔH = 798 - 787 = 11 kJ/mol